Electron affinities of radicals (calculated, isolated molecules, 298.15 K, from a machine-learned potential, ±2 kJ/mol)

radical	anion	electron affinity (kJ/mol)
CS(=O)(=O)[C](CO)OP(=O)(O)O	CS(=O)(=O)[C-](CO)OP(=O)(O)O	277
[CH2]S(=O)(=O)C(CO)OP(=O)(O)O	[CH2-]S(=O)(=O)C(CO)OP(=O)(O)O	315
CS(=O)(=O)C(CO)OP([O])(=O)O	CS(=O)(=O)C(CO)OP(=O)([O-])O	498